Reaction enthalpies from bond strengths, computed (gas phase, 298.15 K, bond dissociation enthalpies in kcal/mol, ±0.6 kcal/mol)

CCNC(=O)NCNC(C)=O + CCl -> CCNC(C)=O + CCNC(=O)NCl; broken C-N in CCNC(=O)NCNC(C)=O 89.5, C-Cl in CCl 83.6; formed C-C in CCNC(C)=O 83.6, N-Cl in CCNC(=O)NCl 61.6; ΔH 173.1 - 145.2 = 27.9 kcal/mol

CC(C=O)CCC(C)(C)C + CCl -> CCC(C)C=O + CC(C)(C)CCl; broken C-C in CC(C=O)CCC(C)(C)C 89.0, C-Cl in CCl 83.6; formed C-C in CCC(C)C=O 89.5, C-Cl in CC(C)(C)CCl 86.1; ΔH 172.6 - 175.6 = -3.0 kcal/mol

CS(=O)N1CC1c1ccc(F)cc1 + CCl -> Cc1ccc(F)cc1 + CS(=O)N1CC1Cl; broken C-C in CS(=O)N1CC1c1ccc(F)cc1 112.2, C-Cl in CCl 83.6; formed C-C in Cc1ccc(F)cc1 103.8, C-Cl in CS(=O)N1CC1Cl 89.1; ΔH 195.8 - 192.9 = 2.9 kcal/mol